# Calculated reaction enthalpies from bond strengths (isolated molecules, 298.15 K, bond dissociation enthalpies in kcal/mol, machine-learned potential, ±0.4 kcal/mol)

CC(Cl)CCCl + hydrogen chloride (Cl) -> ClCCCl + chloroethane (CCCl); broken C-C in CC(Cl)CCCl 88.3, Cl-H in hydrogen chloride (Cl) 103.0; formed C-Cl in ClCCCl 83.6, C-H in chloroethane (CCCl) 97.4; ΔH 191.3 - 181.0 = 10.3 kcal/mol